Conformers (calculated, isolated molecules, atoms numbered as in the SMILES, hydrogens last, ±0.1 kcal/mol)

O=C(C[C@H]1CCC[C@@H]2CCC[C@H]2NC1)[C@H]1CCc2cc[nH]c21

conformer,shape,energy above the lowest (kcal/mol)
1,O1-C2-C3-C4 -19°; C2-C3-C4-C5 174°; O1-C2-C15-C16 122°,0.00
2,O1-C2-C3-C4 -18°; C2-C3-C4-C5 168°; O1-C2-C15-C16 113°,0.07
3,O1-C2-C3-C4 -24°; C2-C3-C4-C5 163°; O1-C2-C15-C16 115°,1.38
4,O1-C2-C3-C4 -12°; C2-C3-C4-C5 164°; O1-C2-C15-C16 -137°,1.60
5,O1-C2-C3-C4 -118°; C2-C3-C4-C5 62°; O1-C2-C15-C16 -139°,2.10

O=C(C[C@H]1CCC[C@@H]2CCC[C@H]2NC1)[C@@H]1CCc2cc[nH]c21

conformer,shape,energy above the lowest (kcal/mol)
1,O1-C2-C3-C4 -43°; C2-C3-C4-C5 168°; O1-C2-C15-C16 -157°,0.00
2,O1-C2-C3-C4 -34°; C2-C3-C4-C5 167°; O1-C2-C15-C16 -146°,1.49
3,O1-C2-C3-C4 17°; C2-C3-C4-C5 72°; O1-C2-C15-C16 139°,2.10
4,O1-C2-C3-C4 25°; C2-C3-C4-C5 63°; O1-C2-C15-C16 140°,2.76
5,O1-C2-C3-C4 30°; C2-C3-C4-C5 63°; O1-C2-C15-C16 -114°,2.79

CCO[C@]1(Cl)CCCC[C@H](S(=O)(=O)c2ccccn2)[C@@H]1S

conformer,shape,energy above the lowest (kcal/mol)
1,C1-C2-O3-C4 -168°; C2-O3-C4-Cl5 71°; C9-C10-S11-O12 50°; C10-S11-C14-C15 -101°; C10-C20-S21-H41 54°,0.00
2,C1-C2-O3-C4 166°; C2-O3-C4-Cl5 -63°; C9-C10-S11-O12 173°; C10-S11-C14-C15 -113°; C10-C20-S21-H41 -168°,0.13
3,C1-C2-O3-C4 -166°; C2-O3-C4-Cl5 -55°; C9-C10-S11-O12 -49°; C10-S11-C14-C15 -134°; C10-C20-S21-H41 53°,0.30
4,C1-C2-O3-C4 170°; C2-O3-C4-Cl5 -62°; C9-C10-S11-O12 167°; C10-S11-C14-C15 94°; C10-C20-S21-H41 176°,1.15
5,C1-C2-O3-C4 -167°; C2-O3-C4-Cl5 -56°; C9-C10-S11-O12 75°; C10-S11-C14-C15 114°; C10-C20-S21-H41 59°,1.70